## Geometry and vibrations (computed, isolated molecules, Å, at the energy minimum)

### C=C(C)/C=C\[C@H]1C[C@H]1COC, C10H16O

27
C10H16O
H -1.054 2.751 3.340
C 0.034 2.677 3.429
C -0.635 -3.555 -2.184
H 2.000 1.348 0.229
H -0.874 1.486 1.314
H 0.415 3.569 3.918
C 0.361 2.107 -1.039
H -1.519 -4.049 -1.776
H 0.428 0.548 2.056
H 1.045 2.581 -1.725
C 0.922 1.390 0.149
C 1.038 -2.447 -0.722
H 0.146 -4.301 -2.317
H -0.578 2.624 -0.895
H 1.344 -1.677 -0.030
C -1.187 -1.411 -0.992
C -0.184 -2.451 -1.270
H 0.273 1.801 4.041
H 1.745 -3.235 -0.943
C -0.974 -0.093 -0.852
H -2.213 -1.758 -0.933
C 0.212 1.447 1.463
O 0.644 2.594 2.163
H 1.044 0.080 -1.611
H -0.912 -3.160 -3.162
C 0.320 0.602 -1.000
H -1.837 0.531 -0.648

Frequencies (harmonic, cm-1): 22, 54, 80, 90, 101, 148, 187, 206, 235, 287, 310, 354, 368, 418, 458, 482, 600, 659, 720, 788, 807, 837, 878, 909, 918, 924, 971, 990, 996, 1019, 1032, 1061, 1068, 1070, 1137, 1156, 1164, 1182, 1201, 1224, 1242, 1272, 1279, 1287, 1349, 1385, 1412, 1446, 1450, 1470, 1483, 1489, 1500, 1502, 1505, 1512, 1524, 1673, 1690, 2972, 2991, 3012, 3031, 3045, 3093, 3130, 3135, 3137, 3139, 3147, 3157, 3163, 3175, 3232, 3238
Zero-point energy: 624.3 kJ/mol
Entropy at 298.15 K (vibrations below 60 cm^-1 counted as 60): 467.3 J/(mol K)
Rotational constants (GHz): 2.305, 0.452, 0.429

### C=C(C)/C=C/[C@H]1C[C@H]1Cc1ccccc1, C15H18

33
C15H18
C -0.832 -1.210 1.009
H 0.393 -4.246 3.049
C 2.725 1.590 0.388
H -2.300 1.873 -0.649
H 2.277 2.486 0.794
H 0.485 0.397 -2.852
C -1.363 1.491 -2.545
H 1.593 -2.097 3.190
C -1.869 1.118 -3.731
H 2.401 0.277 -1.367
H 2.838 -0.552 0.856
C 1.872 0.796 -0.578
H -1.596 3.296 -1.404
H -2.851 1.438 -4.050
H 3.786 1.657 0.197
C 0.724 -2.186 2.550
H -1.307 0.481 -4.400
C -1.075 -3.519 1.661
H -2.386 -2.503 0.296
C -1.513 -2.420 0.930
C 1.067 0.215 1.879
H -1.172 -0.364 0.427
C 0.548 1.305 -0.967
H 0.033 1.937 -0.253
H -1.605 -4.459 1.600
C -2.137 2.370 -1.607
C 0.295 -1.078 1.821
H 1.534 0.312 2.861
C 0.047 -3.399 2.473
H -3.106 2.623 -2.030
H 0.388 1.061 1.770
C 2.147 0.281 0.822
C -0.039 1.027 -2.140

Frequencies (harmonic, cm-1): 6, 32, 45, 82, 89, 134, 169, 217, 219, 269, 290, 315, 355, 378, 410, 440, 481, 501, 528, 558, 602, 629, 710, 711, 746, 796, 819, 834, 856, 857, 865, 890, 902, 926, 940, 985, 986, 991, 1004, 1007, 1019, 1022, 1042, 1050, 1058, 1067, 1093, 1132, 1138, 1172, 1186, 1200, 1226, 1233, 1247, 1281, 1323, 1330, 1335, 1348, 1363, 1395, 1415, 1428, 1452, 1487, 1489, 1493, 1498, 1506, 1533, 1632, 1654, 1661, 1698, 3030, 3039, 3086, 3091, 3131, 3134, 3140, 3146, 3149, 3154, 3165, 3167, 3177, 3186, 3194, 3206, 3228, 3237
Zero-point energy: 750.3 kJ/mol
Entropy at 298.15 K (vibrations below 60 cm^-1 counted as 60): 503.7 J/(mol K)
Rotational constants (GHz): 0.791, 0.375, 0.281

### C=C(C)/C=C/[C@H]1C[C@@H]1Cc1ccccc1, C15H18

33
C15H18
H -0.664 -0.050 -3.322
H -2.233 -1.742 1.405
H -2.082 0.252 -0.040
H 2.544 -1.554 4.064
H -1.038 -3.028 1.349
C -0.460 0.739 -1.392
C 1.154 0.066 4.289
C -0.188 0.704 -2.703
H 2.010 2.267 -1.809
H 2.037 3.298 -3.245
H 1.581 2.150 -5.252
H 1.743 0.576 5.039
H -1.329 -1.812 -2.225
C -0.060 0.599 3.871
C 0.918 1.487 -4.715
H 0.002 1.502 -0.774
C 1.604 -1.130 3.741
C 0.842 -1.786 2.779
H 0.421 0.710 -5.279
C 1.398 2.696 -2.604
C 0.715 1.620 -3.396
C -1.335 -0.213 -0.673
H 1.196 -2.719 2.358
H -0.421 1.525 4.297
H -2.713 -1.910 -1.048
C -0.752 -1.484 -0.105
H -1.767 0.354 2.595
C -0.377 -1.261 2.352
H 0.289 -1.654 -0.353
C -1.716 -1.546 -1.254
H 0.667 3.353 -2.130
C -0.818 -0.062 2.910
C -1.168 -1.947 1.271

Frequencies (harmonic, cm-1): 18, 25, 34, 74, 88, 129, 172, 191, 216, 236, 299, 321, 352, 384, 410, 434, 483, 500, 520, 575, 604, 629, 710, 711, 754, 807, 817, 840, 850, 858, 881, 903, 904, 923, 937, 979, 986, 990, 1002, 1004, 1019, 1042, 1050, 1067, 1068, 1076, 1096, 1114, 1121, 1150, 1173, 1198, 1222, 1234, 1247, 1294, 1322, 1332, 1334, 1351, 1358, 1367, 1414, 1440, 1450, 1487, 1489, 1489, 1504, 1506, 1533, 1632, 1654, 1662, 1702, 3030, 3036, 3075, 3098, 3131, 3133, 3143, 3144, 3150, 3152, 3155, 3168, 3169, 3184, 3194, 3206, 3233, 3235
Zero-point energy: 750.0 kJ/mol
Entropy at 298.15 K (vibrations below 60 cm^-1 counted as 60): 507.4 J/(mol K)
Rotational constants (GHz): 1.002, 0.269, 0.235

### C=C(C)/C=C\[C@H]1C[C@@H]1Cc1ccccc1, C15H18

33
C15H18
H -1.892 -2.597 0.395
H -0.277 0.157 4.826
H 0.463 1.153 -2.365
H 1.431 -0.105 -3.094
C -1.143 1.703 1.851
C 0.887 0.160 -2.184
C -2.384 -2.616 -1.694
H 0.562 1.686 0.025
H 2.436 2.347 -1.447
C -0.323 0.972 2.875
C 2.604 1.515 -0.779
C 1.476 1.130 0.151
C -1.646 -2.217 -0.587
C -0.990 -1.239 -3.093
C -2.051 -2.123 -2.952
C -0.850 0.684 4.076
C 1.843 0.253 -1.029
C 1.057 0.557 2.611
C 1.806 0.634 1.496
H 3.609 1.436 -0.391
H 1.541 0.103 3.469
C -0.581 -1.330 -0.733
H 2.811 0.228 1.575
H -0.013 -1.037 0.140
H -1.863 0.965 4.327
H -0.733 -0.862 -4.076
H -2.614 -2.432 -3.822
H 2.352 -0.668 -0.772
H -1.307 1.092 0.962
C -0.243 -0.826 -1.988
H -2.114 1.962 2.268
H -3.207 -3.308 -1.580
H -0.650 2.624 1.537

Frequencies (harmonic, cm-1): 16, 33, 56, 74, 83, 158, 198, 214, 243, 296, 308, 324, 334, 389, 412, 439, 454, 477, 570, 592, 627, 690, 708, 710, 740, 780, 793, 807, 826, 864, 884, 891, 904, 921, 960, 980, 992, 993, 997, 1007, 1018, 1036, 1050, 1057, 1070, 1076, 1104, 1115, 1146, 1165, 1172, 1202, 1216, 1228, 1258, 1294, 1300, 1333, 1344, 1351, 1368, 1406, 1428, 1441, 1478, 1480, 1487, 1495, 1503, 1513, 1534, 1630, 1650, 1653, 1692, 3013, 3034, 3053, 3102, 3121, 3124, 3138, 3145, 3148, 3152, 3165, 3179, 3189, 3196, 3206, 3221, 3232, 3236
Zero-point energy: 751.8 kJ/mol
Entropy at 298.15 K (vibrations below 60 cm^-1 counted as 60): 500.0 J/(mol K)
Rotational constants (GHz): 0.809, 0.394, 0.292

### C=C(C)/C=C\[C@H]1C[C@H]1F, C8H11F

20
C8H11F
C 0.643 0.316 -0.913
H -2.659 -0.784 1.385
H -1.343 -1.512 0.306
H 1.909 -2.703 0.271
F 3.476 0.060 -0.743
H 2.028 -1.977 -1.405
C -1.633 0.575 0.140
C -0.602 0.812 -0.883
C 1.258 -0.546 0.110
C 1.984 -1.816 -0.339
H -0.884 1.493 -1.680
H 3.245 -0.692 1.127
C -2.427 1.782 0.551
C 2.749 -0.654 0.170
H -2.903 2.238 -0.319
H 1.281 0.589 -1.744
H 0.743 -0.601 1.058
H -1.778 2.539 0.992
C -1.884 -0.640 0.644
H -3.200 1.522 1.271

Frequencies (harmonic, cm-1): 36, 70, 132, 179, 188, 212, 310, 373, 402, 440, 509, 601, 671, 718, 762, 798, 815, 850, 911, 920, 985, 995, 1003, 1029, 1038, 1065, 1070, 1134, 1153, 1179, 1235, 1275, 1279, 1342, 1403, 1412, 1445, 1468, 1488, 1492, 1502, 1681, 1693, 3032, 3094, 3129, 3141, 3145, 3148, 3174, 3186, 3198, 3237, 3246
Zero-point energy: 442.6 kJ/mol
Entropy at 298.15 K (vibrations below 60 cm^-1 counted as 60): 401.6 J/(mol K)
Rotational constants (GHz): 3.796, 0.779, 0.703

### C=C(C)/C=C\[C@H]1C[C@@H]1F, C8H11F

20
C8H11F
H 1.518 1.030 1.705
C 0.238 -0.106 -1.319
H -0.715 -0.559 -1.108
H -1.268 -1.495 0.748
H -0.583 0.559 -3.280
H 0.412 0.866 3.678
H -2.327 -0.816 1.985
H 2.045 -0.830 -2.420
C -0.413 0.124 1.878
C -1.579 -0.571 1.235
C -0.418 0.367 3.198
C 0.969 -0.745 -2.457
H -2.048 0.061 0.480
H 0.950 1.436 -2.793
C 0.321 0.564 -2.691
H -1.251 0.071 3.820
C 0.752 0.554 1.103
H 1.980 0.875 -0.523
F 0.391 -1.844 -3.029
C 1.025 0.460 -0.211

Frequencies (harmonic, cm-1): 32, 52, 132, 193, 260, 298, 312, 352, 393, 442, 456, 564, 690, 702, 783, 795, 828, 869, 908, 919, 986, 996, 1003, 1034, 1044, 1069, 1079, 1103, 1148, 1185, 1236, 1293, 1316, 1351, 1405, 1413, 1440, 1476, 1496, 1498, 1514, 1653, 1696, 3037, 3105, 3124, 3128, 3147, 3151, 3155, 3190, 3239, 3243, 3253
Zero-point energy: 443.7 kJ/mol
Entropy at 298.15 K (vibrations below 60 cm^-1 counted as 60): 398.9 J/(mol K)
Rotational constants (GHz): 3.699, 0.743, 0.678